## Conformers (calculated, gas phase, atoms numbered as in the SMILES, hydrogens last, ±0.004 eV)

### CN[C@@H]1CCc2nn[nH]c2N(C)[C@]1(C)C(F)(F)C(=O)O

conformer,shape,ΔE (eV)
1,C1-N2-C3-C4 -71°; N11-C13-C15-F16 -35°; C13-C15-C18-O19 -41°; C15-C18-O20-H37 174°,0.000
2,C1-N2-C3-C4 -103°; N11-C13-C15-F16 18°; C13-C15-C18-O19 -114°; C15-C18-O20-H37 -12°; hydrogen bond O20-H···N2 1.68 Å,0.119
3,C1-N2-C3-C4 -71°; N11-C13-C15-F16 61°; C13-C15-C18-O19 102°; C15-C18-O20-H37 11°; hydrogen bond O20-H···N2 1.75 Å,0.133
4,C1-N2-C3-C4 -99°; N11-C13-C15-F16 -56°; C13-C15-C18-O19 102°; C15-C18-O20-H37 179°,0.194
5,C1-N2-C3-C4 -78°; N11-C13-C15-F16 -56°; C13-C15-C18-O19 -74°; C15-C18-O20-H37 180°,0.283

### O=C(O)[C@@H]1CO1

conformer,shape,ΔE (eV)
1,O1-C2-O3-H7 -174°; O1-C2-C4-C5 -118°; hydrogen bond O3-H···O6 2.02 Å,0.000
2,O1-C2-O3-H7 0°; O1-C2-C4-C5 -139°,0.009
3,O1-C2-O3-H7 -1°; O1-C2-C4-C5 35°,0.010

### C#CC(C)=N

conformer,shape,ΔE (eV)
1,differs in other angles,0.000
2,differs in other angles,0.076

### CC(=O)[C@@H](C[SiH3])C(=O)O

conformer,shape,ΔE (eV)
1,C1-C2-C4-C5 89°; C2-C4-C5-Si6 -176°; C2-C4-C7-O8 156°; C4-C7-O9-H19 8°; hydrogen bond O9-H···O3 1.74 Å,0.000
2,C1-C2-C4-C5 136°; C2-C4-C5-Si6 -71°; C2-C4-C7-O8 -124°; C4-C7-O9-H19 -179°,0.015
3,C1-C2-C4-C5 -172°; C2-C4-C5-Si6 -174°; C2-C4-C7-O8 108°; C4-C7-O9-H19 -180°,0.024
4,C1-C2-C4-C5 145°; C2-C4-C5-Si6 -168°; C2-C4-C7-O8 -108°; C4-C7-O9-H19 -178°,0.035
5,C1-C2-C4-C5 107°; C2-C4-C5-Si6 -62°; C2-C4-C7-O8 145°; C4-C7-O9-H19 9°; hydrogen bond O9-H···O3 1.81 Å,0.038

### O=[N+]([O-])/C=C/C=C\C=C/c1ccco1

conformer,shape,ΔE (eV)
1,O1-N2-C4-C5 180°; C4-C5-C6-C7 -180°; C6-C7-C8-C9 -180°; C8-C9-C10-C11 180°,0.000
2,O1-N2-C4-C5 179°; C4-C5-C6-C7 179°; C6-C7-C8-C9 171°; C8-C9-C10-C11 -24°,0.056
3,O1-N2-C4-C5 178°; C4-C5-C6-C7 -35°; C6-C7-C8-C9 173°; C8-C9-C10-C11 177°,0.144
4,O1-N2-C4-C5 -180°; C4-C5-C6-C7 -176°; C6-C7-C8-C9 51°; C8-C9-C10-C11 -171°,0.171

### O=[N+]([O-])/C=C/C=C\C=C\c1ccco1

conformer,shape,ΔE (eV)
1,O1-N2-C4-C5 -180°; C4-C5-C6-C7 180°; C6-C7-C8-C9 180°; C8-C9-C10-C11 -180°,0.000
2,O1-N2-C4-C5 -180°; C4-C5-C6-C7 -180°; C6-C7-C8-C9 180°; C8-C9-C10-C11 0°,0.054
3,O1-N2-C4-C5 -178°; C4-C5-C6-C7 35°; C6-C7-C8-C9 -176°; C8-C9-C10-C11 179°,0.146
4,O1-N2-C4-C5 179°; C4-C5-C6-C7 -172°; C6-C7-C8-C9 38°; C8-C9-C10-C11 -179°,0.147
5,O1-N2-C4-C5 1°; C4-C5-C6-C7 36°; C6-C7-C8-C9 -176°; C8-C9-C10-C11 0°,0.200